Geometry of C#CCN(C)/C=C\C(F)(F)F, C7H8F3N (computed, gas phase, Å, at the energy minimum)

Rotational constants (GHz): 2.259, 0.566, 0.551

19
C#CCN(C)/C=C\C(F)(F)F
H -0.45 -1.60 1.74
C -1.06 1.18 -1.22
C -1.84 1.89 -0.18
C -0.32 0.06 -1.14
C 1.10 -1.68 -0.29
F -2.30 3.05 -0.66
F -2.92 1.21 0.26
H 4.16 0.02 1.02
H 1.23 -1.92 -1.34
H -1.11 1.65 -2.19
C 3.29 -0.47 0.65
C -0.53 -0.64 1.22
F -1.12 2.19 0.92
C 2.32 -1.03 0.22
N -0.09 -0.85 -0.15
H 0.18 -0.22 -2.07
H 0.08 0.09 1.74
H -1.56 -0.33 1.23
H 0.93 -2.61 0.25